Enthalpies of isomers, computed (isolated molecules, 298.15 K)

**C4H9NO2S2 (±1.7 kJ/mol)**

isomer: ΔH relative to the lowest isomer listed (kJ/mol)
- C[S@](=O)COC(=S)CN: 179
- CSCOC(=O)NCS: 0
- C[S@](=O)CC(=S)OCN: 136
- NS(=O)(=O)[C@H]1CCSC1: 24
- C[S@](=O)/C=N\C[S@](C)=O: 251

**C15H21FN2O4 (±1.3 kJ/mol)**

- CCO[C@H]1C[C@H]2CCC[C@@H](F)[C@@H]2Cc2ncoc2[C@H]1[N+](=O)[O-]: 0
- CCO[C@H]1C[C@@H]2CCC[C@H](F)[C@H]2Cc2ncoc2[C@@H]1[N+](=O)[O-]: 2
- CCO[C@H]1C[C@H]2CCC[C@H](F)[C@H]2Cc2ncoc2[C@@H]1[N+](=O)[O-]: 5
- CCO[C@H]1C[C@H]2CCC[C@@H](F)[C@@H]2Cc2ncoc2[C@@H]1[N+](=O)[O-]: 16

**C6H9FN4O2 (±2 kJ/mol)**

- CN(C)CC(=O)Nc1nnc(F)o1: 43
- F[C@H]1CNC[C@H](Oc2nnno2)C1: 152
- CCOCOc1nnnc(F)c1N: 126
- CC[C@H](F)OC(=O)n1nnnc1C: 0

**C7H9NO3 (±0.9 kJ/mol)**

- N#C[C@H]1COC(=O)[C@H]1CCO: 2
- N#C[C@H]1COC(=O)[C@@H]1CCO: 0

**C10H11NO3 (±1 kJ/mol)**

- CC(=O)O/C=C\[C@H](O)c1ccncc1: 1
- CC(=O)O/C=C/[C@H](O)c1ccncc1: 0

**C6H8F3NO3 (±2 kJ/mol)**

- CC(=O)COC(=O)[C@H](N)C(F)(F)F: 0
- N#C[C@](O)(CCCO)OC(F)(F)F: 58
- CC(=O)C[C@H](COC(F)(F)F)N=O: 224

**C7H11NO2 (±0.8 kJ/mol)**

- C=C(C)C/C(=N\O)C(C)=O: 0
- C=C(C)C/C(=N/O)C(C)=O: 17

**C10H9NO (±0.9 kJ/mol)**

- C#C/C=C/OCc1ccncc1: 0
- C#C/C=C\OCc1ccncc1: 3